**Reaction enthalpies from bond strengths (calculated, isolated molecules, 298.15 K, bond dissociation enthalpies in kJ/mol, machine-learned potential, ±3 kJ/mol)**

NCCn1nnc2c1N(C=NO)C(C(F)(F)F)C2 + C → CCn1nnc2c1N(C=NO)C(C(F)(F)F)C2 + CN: ΔH 22 kJ/mol
  broken: C-C in NCCn1nnc2c1N(C=NO)C(C(F)(F)F)C2 335, C-H in C 438
  formed: C-C in CCn1nnc2c1N(C=NO)C(C(F)(F)F)C2 363, C-H in CN 388